# Geometry (calculated, gas phase, Å, at the energy minimum)

24
C11H11ClS
H -3.219 -1.880 0.173
C -3.328 -1.544 1.195
C 1.692 -0.661 0.132
H -3.289 -2.291 1.974
C -0.848 0.950 0.286
H -4.462 1.433 0.564
H 4.421 0.726 -2.223
H 2.979 -2.369 0.350
C -3.570 0.818 0.448
C 2.501 1.076 -1.312
H -3.565 0.403 -0.559
C 0.292 1.393 -0.265
C 2.834 -1.406 -0.117
H -0.968 -0.078 0.607
Cl 5.236 -1.826 -1.281
H -3.616 0.065 2.511
H 0.342 2.421 -0.605
S -2.199 2.003 0.615
C 1.497 0.588 -0.470
H 2.374 2.043 -1.781
C -3.518 -0.256 1.480
C 3.807 -0.899 -0.971
C 3.652 0.343 -1.568
H 0.953 -1.052 0.817
SMILES: C=CCS/C=C/c1ccc(Cl)cc1

19
C7H10ClN
H -1.607 -2.107 -0.646
H 0.712 -0.717 -1.397
C 0.121 -2.359 0.489
N 1.136 -2.874 0.694
H -0.780 1.341 1.549
C -0.878 -0.155 -0.029
H -1.792 -1.785 1.073
H 0.075 -0.140 1.958
C 1.131 1.142 0.545
C -0.003 0.101 -1.268
C -0.151 0.551 1.145
H -1.853 0.307 -0.180
H 1.652 1.517 -1.562
C 0.792 1.347 -0.922
C -1.129 -1.645 0.219
Cl -0.250 2.805 -1.114
H 1.460 2.055 1.034
H 1.941 0.412 0.595
H -0.577 0.202 -2.186
SMILES: N#CC[C@H]1CC[C@H](Cl)C1

26
C8H12N6
H -4.122 0.157 -0.939
H 1.917 1.717 0.207
N -2.137 0.762 -1.094
N 0.259 -2.832 0.537
H 4.333 -0.096 -0.059
N -0.059 1.653 -0.400
H 4.454 0.773 1.328
H 2.135 -3.171 1.336
C 1.475 -2.403 0.948
H 3.732 -1.509 1.639
C -0.593 -1.944 0.057
H -1.648 2.442 -2.231
N 1.084 1.161 0.160
H -3.456 0.815 0.569
C 1.005 -0.166 0.382
C 1.914 -1.093 0.917
H -2.991 -0.801 0.016
N 3.146 -0.703 1.463
C -2.435 2.105 -1.562
H -3.380 2.076 -2.099
C -0.267 -0.582 -0.036
C -3.232 0.204 -0.314
N 3.806 0.309 0.708
C -0.883 0.628 -0.515
H -1.547 -2.326 -0.281
H -2.511 2.822 -0.737
SMILES: CN(C)c1n[nH]c2c(NN)cncc12

31
C11H19N
H -1.525 -0.123 -0.801
H -0.177 1.288 -1.696
H -0.841 -0.476 3.522
C 0.476 -1.324 -2.203
C 1.120 0.238 -0.318
H -1.916 -0.951 2.177
N -1.089 -0.887 -0.300
C 0.542 1.541 -0.913
H 0.848 -2.123 -2.848
C -1.202 1.806 0.987
C -0.146 2.485 0.093
H 1.951 0.502 0.344
H -0.010 -2.435 1.484
C -0.607 -1.866 -1.275
H 1.145 -1.272 2.190
H 0.040 -0.569 -2.862
C -0.930 -0.581 2.443
H -0.213 -2.720 -0.719
H -2.077 1.503 0.408
C -0.489 0.614 1.576
H 1.345 2.085 -1.415
H 0.418 0.999 2.057
C 0.013 -0.379 0.527
H 2.335 -0.220 -2.052
H -0.586 3.319 -0.456
H 2.168 -1.536 -0.902
H 0.618 2.912 0.749
H -1.462 -2.228 -1.847
H -1.551 2.507 1.747
C 1.624 -0.724 -1.394
C 0.178 -1.385 1.697
SMILES: C1CN[C@]23CC[C@@H]2CCC[C@@H]3C1

24
C8H13O2P
H 0.050 -0.220 -3.840
H 0.656 -1.869 -3.690
C -0.999 -0.638 2.891
C -0.466 0.538 2.212
O -2.414 2.503 2.026
P 0.176 -0.923 -1.514
C -0.986 0.955 0.861
H 2.546 -1.413 -1.072
C -2.055 2.016 0.982
H 1.486 -1.851 0.289
C 1.588 -1.853 -0.795
H 1.507 1.210 -1.561
H 1.739 -0.502 -3.368
H -2.498 2.340 0.024
O 0.266 -0.688 2.217
C 0.128 1.454 -0.021
H 1.551 -2.882 -1.152
C 0.715 -0.866 -3.269
H -1.440 0.084 0.375
H -0.944 -0.705 3.969
H -0.026 1.323 2.816
C 0.679 0.757 -1.022
H -1.789 -1.205 2.414
H 0.528 2.433 0.226
SMILES: CP(C)/C=C\[C@H](C=O)[C@H]1CO1

16
C6H7NOS
C -2.384 -2.527 0.039
H -2.832 -3.474 0.213
N -1.531 0.621 -2.886
O 0.087 2.200 1.030
C -1.430 0.280 -1.787
S 0.887 1.493 0.002
H 3.006 0.396 0.079
H 3.003 1.979 0.899
C -1.258 -0.148 -0.390
C 0.231 -0.197 -0.017
C 2.455 1.052 0.752
C -1.890 -1.449 -0.163
H 2.265 0.571 1.710
H 0.329 -0.595 0.993
H -1.732 0.603 0.248
H 0.797 -0.804 -0.723
SMILES: C#C[C@H](C#N)C[S@](C)=O